Heats of reaction (computed, isolated molecules, 298.15 K, ±0.04 eV)

| reaction | type | reaction enthalpy (eV) | Gibbs energy of reaction (eV) |
| --- | --- | --- | --- |
| Cc1cccc2cc(S(C)(=O)=O)[nH]c12 + chlorine, ClCl ⇌ Cc1ccc(Cl)c2cc(S(C)(=O)=O)[nH]c12 + hydrogen chloride, Cl | chlorination of the aromatic ring | -1.283 | -1.260 |
| Cc1cccc2cc(S(C)(=O)=O)[nH]c12 + chlorine, ClCl ⇌ CS(=O)(=O)c1cc2cccc(CCl)c2[nH]1 + hydrogen chloride, Cl | chlorination of a saturated carbon | -1.186 | -1.152 |
| Cc1cccc2cc(S(C)(=O)=O)[nH]c12 + chlorine, ClCl ⇌ Cc1cc(Cl)cc2cc(S(C)(=O)=O)[nH]c12 + hydrogen chloride, Cl | chlorination of the aromatic ring | -1.257 | -1.234 |
| Cc1cccc2cc(S(C)(=O)=O)[nH]c12 + nitric acid, O[N+](=O)[O-] ⇌ Cc1cc([N+](=O)[O-])cc2cc(S(C)(=O)=O)[nH]c12 + water, O | nitration of the aromatic ring with nitric acid | -1.351 | -1.285 |
| Cc1cccc2cc(S(C)(=O)=O)[nH]c12 + chlorine, ClCl ⇌ Cc1cccc2cc(S(=O)(=O)CCl)[nH]c12 + hydrogen chloride, Cl | chlorination of a saturated carbon | -1.011 | -0.974 |
| Cc1cccc2cc(S(C)(=O)=O)[nH]c12 + nitric acid, O[N+](=O)[O-] ⇌ Cc1c([N+](=O)[O-])ccc2cc(S(C)(=O)=O)[nH]c12 + water, O | nitration of the aromatic ring with nitric acid | -1.204 | -1.127 |